# Acidities (calculated, isolated molecules, 298.15 K, ±2 kJ/mol)

## CC(=O)OC1CC(=O)NC1=O

| ion formed | atom | deprotonation enthalpy (kJ/mol) |
| --- | --- | --- |
| CC(=O)OC1CC(=O)[N-]C1=O | N | 1409.0 |
| CC(=O)OC1[CH-]C(=O)NC1=O | C | 1464.9 |
| CC(=O)O[C-]1CC(=O)NC1=O | C | 1492.6 |
| [CH2-]C(=O)OC1CC(=O)NC1=O | C | 1496.0 |

## CC(=O)OC(C#N)CN(C)C

| ion formed | atom | deprotonation enthalpy (kJ/mol) |
| --- | --- | --- |
| [CH2-]C(=O)OC(C#N)CN(C)C | C | 1500.5 |
| CC(=O)O[C-](C#N)CN(C)C | C | 1515.5 |